One bond to hydrogen stretched or pressed, calculated positions (Å) and forces (eV/Å, ±0.009). Atoms in the order of the SMILES, hydrogens last

| molecule | bond | relaxed length (Å) | length (Å) | force on H, away from its neighbour (eV/Å) | energy above the relaxed shape (eV) |
| --- | --- | --- | --- | --- | --- |
| C=CCc1nccc(C#N)n1 | C7–H18 | 1.078 | 1.294 | -4.275 | 0.563 |

C=CCc1nccc(C#N)n1

Positions:
C1 2.270 1.800 -1.668
C2 1.582 0.672 -1.512
C3 1.661 -0.193 -0.286
C4 0.316 -0.286 0.374
N5 0.108 0.460 1.466
C6 -1.103 0.391 2.015
C7 -2.115 -0.404 1.497
C8 -1.787 -1.132 0.362
C9 -2.770 -1.991 -0.256
N10 -3.588 -2.664 -0.721
N11 -0.583 -1.086 -0.210
H12 2.943 2.156 -0.899
H13 2.179 2.391 -2.566
H14 0.906 0.333 -2.290
H15 2.373 0.220 0.422
H16 1.970 -1.201 -0.569
H17 -1.268 0.993 2.899
H18 -3.291 -0.471 2.032

Forces:
C1 0.020 0.013 0.033
C2 -0.019 -0.016 -0.019
C3 -0.016 -0.023 -0.013
C4 0.028 0.004 -0.018
N5 -0.021 -0.041 -0.043
C6 -0.152 0.059 0.174
C7 -3.550 -0.190 1.634
C8 -0.209 -0.078 0.001
C9 -0.055 -0.031 -0.026
N10 0.051 0.033 0.025
N11 0.024 0.037 0.044
H12 -0.014 -0.006 -0.018
H13 0.000 0.005 -0.010
H14 0.010 0.002 0.005
H15 0.014 0.005 0.011
H16 -0.001 0.017 0.012
H17 0.010 -0.008 -0.015
H18 3.882 0.215 -1.777